# Reaction thermochemistry (computed, gas phase, 298.15 K, ±2 kJ/mol)

reaction: type; reaction enthalpy (kJ/mol); ΔG (kJ/mol)
COC(=O)NCCl + chlorine, ClCl -> COC(=O)NC(Cl)Cl + hydrogen chloride, Cl: chlorination of a saturated carbon; -105.5; -103.3
COC(=O)NCCl + water, O -> COC(=O)O + NCCl: hydrolysis of the C(=O)-N bond; 19.2; 15.1